Bond dissociation enthalpies, calculated (gas phase, 298.15 K, from a machine-learned potential, ±0.5 kcal/mol)

NC(=O)C1CCCC(C(=O)O)C1:

{"bond": "C-C", "radicals_formed": "N[C]=O + O=C(O)C1C[CH]CCC1", "bond_dissociation_enthalpy_kcal_per_mol": 86.7}
{"bond": "C-H", "radicals_formed": "NC(=O)C1CCC[C](C(=O)O)C1 + [H]", "bond_dissociation_enthalpy_kcal_per_mol": 91.1}
{"bond": "C-C", "radicals_formed": "NC(=O)C1C[CH]CCC1 + O=[C]O", "bond_dissociation_enthalpy_kcal_per_mol": 92.2}
{"bond": "C-H", "radicals_formed": "NC(=O)[C]1CCCC(C(=O)O)C1 + [H]", "bond_dissociation_enthalpy_kcal_per_mol": 92.8}
{"bond": "C-N", "radicals_formed": "[NH2] + O=[C]C1CCCC(C(=O)O)C1", "bond_dissociation_enthalpy_kcal_per_mol": 99.0}
{"bond": "C-H", "radicals_formed": "NC(=O)C1CC[CH]C(C(=O)O)C1 + [H]", "bond_dissociation_enthalpy_kcal_per_mol": 99.7}
{"bond": "C-H", "radicals_formed": "NC(=O)C1C[CH]CC(C(=O)O)C1 + [H]", "bond_dissociation_enthalpy_kcal_per_mol": 99.7}
{"bond": "C-H", "radicals_formed": "NC(=O)C1[CH]C(C(=O)O)CCC1 + [H]", "bond_dissociation_enthalpy_kcal_per_mol": 99.7}
{"bond": "C-H", "radicals_formed": "NC(=O)C1[CH]CCC(C(=O)O)C1 + [H]", "bond_dissociation_enthalpy_kcal_per_mol": 99.9}
{"bond": "O-H", "radicals_formed": "NC(=O)C1CCCC(C([O])=O)C1 + [H]", "bond_dissociation_enthalpy_kcal_per_mol": 109.1}
{"bond": "C-O", "radicals_formed": "NC(=O)C1CCCC([C]=O)C1 + [OH]", "bond_dissociation_enthalpy_kcal_per_mol": 109.2}
{"bond": "N-H", "radicals_formed": "[NH]C(=O)C1CCCC(C(=O)O)C1 + [H]", "bond_dissociation_enthalpy_kcal_per_mol": 112.6}

NC(=O)C1CCCC(C(F)(F)F)C1:

{"bond": "C-C", "radicals_formed": "N[C]=O + FC(F)(F)C1C[CH]CCC1", "bond_dissociation_enthalpy_kcal_per_mol": 86.0}
{"bond": "C-H", "radicals_formed": "NC(=O)[C]1CCCC(C(F)(F)F)C1 + [H]", "bond_dissociation_enthalpy_kcal_per_mol": 92.7}
{"bond": "C-N", "radicals_formed": "[NH2] + O=[C]C1CCCC(C(F)(F)F)C1", "bond_dissociation_enthalpy_kcal_per_mol": 98.6}
{"bond": "C-H", "radicals_formed": "NC(=O)C1C[CH]CC(C(F)(F)F)C1 + [H]", "bond_dissociation_enthalpy_kcal_per_mol": 99.2}
{"bond": "C-H", "radicals_formed": "NC(=O)C1[CH]CCC(C(F)(F)F)C1 + [H]", "bond_dissociation_enthalpy_kcal_per_mol": 99.3}
{"bond": "C-H", "radicals_formed": "NC(=O)C1CCC[C](C(F)(F)F)C1 + [H]", "bond_dissociation_enthalpy_kcal_per_mol": 99.3}
{"bond": "C-H", "radicals_formed": "NC(=O)C1[CH]C(C(F)(F)F)CCC1 + [H]", "bond_dissociation_enthalpy_kcal_per_mol": 99.5}
{"bond": "C-H", "radicals_formed": "NC(=O)C1CC[CH]C(C(F)(F)F)C1 + [H]", "bond_dissociation_enthalpy_kcal_per_mol": 100.3}
{"bond": "C-C", "radicals_formed": "NC(=O)C1C[CH]CCC1 + F[C](F)F", "bond_dissociation_enthalpy_kcal_per_mol": 100.5}
{"bond": "N-H", "radicals_formed": "[NH]C(=O)C1CCCC(C(F)(F)F)C1 + [H]", "bond_dissociation_enthalpy_kcal_per_mol": 111.9}
{"bond": "C-F", "radicals_formed": "NC(=O)C1CCCC([C](F)F)C1 + [F]", "bond_dissociation_enthalpy_kcal_per_mol": 127.7}

NC(=O)C1CCCC(C(N)=O)C1:

{"bond": "C-C", "radicals_formed": "N[C]=O + NC(=O)C1C[CH]CCC1", "bond_dissociation_enthalpy_kcal_per_mol": 86.6}
{"bond": "C-H", "radicals_formed": "NC(=O)[C]1CCCC(C(N)=O)C1 + [H]", "bond_dissociation_enthalpy_kcal_per_mol": 92.2}
{"bond": "C-H", "radicals_formed": "NC(=O)C1[CH]CCC(C(N)=O)C1 + [H]", "bond_dissociation_enthalpy_kcal_per_mol": 98.2}
{"bond": "C-N", "radicals_formed": "[NH2] + NC(=O)C1CCCC([C]=O)C1", "bond_dissociation_enthalpy_kcal_per_mol": 98.4}
{"bond": "C-H", "radicals_formed": "NC(=O)C1C[CH]CC(C(N)=O)C1 + [H]", "bond_dissociation_enthalpy_kcal_per_mol": 99.3}
{"bond": "C-H", "radicals_formed": "NC(=O)C1[CH]C(C(N)=O)CCC1 + [H]", "bond_dissociation_enthalpy_kcal_per_mol": 99.5}
{"bond": "N-H", "radicals_formed": "[NH]C(=O)C1CCCC(C(N)=O)C1 + [H]", "bond_dissociation_enthalpy_kcal_per_mol": 112.6}

NC(=O)C1CCCC(C=O)C1:

{"bond": "C-C", "radicals_formed": "NC(=O)C1C[CH]CCC1 + [CH]=O", "bond_dissociation_enthalpy_kcal_per_mol": 83.2}
{"bond": "C-C", "radicals_formed": "N[C]=O + O=CC1C[CH]CCC1", "bond_dissociation_enthalpy_kcal_per_mol": 86.8}
{"bond": "C-H", "radicals_formed": "NC(=O)C1CCC[C](C=O)C1 + [H]", "bond_dissociation_enthalpy_kcal_per_mol": 87.1}
{"bond": "C-H", "radicals_formed": "NC(=O)C1CCCC([C]=O)C1 + [H]", "bond_dissociation_enthalpy_kcal_per_mol": 89.4}
{"bond": "C-H", "radicals_formed": "NC(=O)[C]1CCCC(C=O)C1 + [H]", "bond_dissociation_enthalpy_kcal_per_mol": 92.8}
{"bond": "C-H", "radicals_formed": "NC(=O)C1C[CH]CC(C=O)C1 + [H]", "bond_dissociation_enthalpy_kcal_per_mol": 98.9}
{"bond": "C-H", "radicals_formed": "NC(=O)C1CC[CH]C(C=O)C1 + [H]", "bond_dissociation_enthalpy_kcal_per_mol": 99.1}
{"bond": "C-N", "radicals_formed": "[NH2] + O=[C]C1CCCC(C=O)C1", "bond_dissociation_enthalpy_kcal_per_mol": 99.1}
{"bond": "C-H", "radicals_formed": "NC(=O)C1[CH]CCC(C=O)C1 + [H]", "bond_dissociation_enthalpy_kcal_per_mol": 99.3}
{"bond": "C-H", "radicals_formed": "NC(=O)C1[CH]C(C=O)CCC1 + [H]", "bond_dissociation_enthalpy_kcal_per_mol": 100.6}
{"bond": "N-H", "radicals_formed": "[NH]C(=O)C1CCCC(C=O)C1 + [H]", "bond_dissociation_enthalpy_kcal_per_mol": 112.4}

NC(=O)C1CCCC(CO)C1:

{"bond": "C-C", "radicals_formed": "NC(=O)C1C[CH]CCC1 + [CH2]O", "bond_dissociation_enthalpy_kcal_per_mol": 86.0}
{"bond": "C-C", "radicals_formed": "N[C]=O + OCC1C[CH]CCC1", "bond_dissociation_enthalpy_kcal_per_mol": 86.6}
{"bond": "C-H", "radicals_formed": "NC(=O)[C]1CCCC(CO)C1 + [H]", "bond_dissociation_enthalpy_kcal_per_mol": 92.0}
{"bond": "C-O", "radicals_formed": "[CH2]C1CCCC(C(N)=O)C1 + [OH]", "bond_dissociation_enthalpy_kcal_per_mol": 94.4}
{"bond": "C-H", "radicals_formed": "NC(=O)C1CCCC([CH]O)C1 + [H]", "bond_dissociation_enthalpy_kcal_per_mol": 95.3}
{"bond": "C-H", "radicals_formed": "NC(=O)C1CCC[C](CO)C1 + [H]", "bond_dissociation_enthalpy_kcal_per_mol": 97.8}
{"bond": "C-N", "radicals_formed": "[NH2] + O=[C]C1CCCC(CO)C1", "bond_dissociation_enthalpy_kcal_per_mol": 98.4}
{"bond": "C-H", "radicals_formed": "NC(=O)C1C[CH]CC(CO)C1 + [H]", "bond_dissociation_enthalpy_kcal_per_mol": 98.9}
{"bond": "C-H", "radicals_formed": "NC(=O)C1[CH]C(CO)CCC1 + [H]", "bond_dissociation_enthalpy_kcal_per_mol": 99.0}
{"bond": "C-H", "radicals_formed": "NC(=O)C1[CH]CCC(CO)C1 + [H]", "bond_dissociation_enthalpy_kcal_per_mol": 100.0}
{"bond": "C-H", "radicals_formed": "NC(=O)C1CC[CH]C(CO)C1 + [H]", "bond_dissociation_enthalpy_kcal_per_mol": 100.1}
{"bond": "O-H", "radicals_formed": "NC(=O)C1CCCC(C[O])C1 + [H]", "bond_dissociation_enthalpy_kcal_per_mol": 104.6}
{"bond": "N-H", "radicals_formed": "[NH]C(=O)C1CCCC(CO)C1 + [H]", "bond_dissociation_enthalpy_kcal_per_mol": 111.9}

NC(=O)C1CCCC(F)C1:

{"bond": "C-C", "radicals_formed": "N[C]=O + FC1C[CH]CCC1", "bond_dissociation_enthalpy_kcal_per_mol": 86.6}
{"bond": "C-H", "radicals_formed": "NC(=O)[C]1CCCC(F)C1 + [H]", "bond_dissociation_enthalpy_kcal_per_mol": 93.2}
{"bond": "C-N", "radicals_formed": "[NH2] + O=[C]C1CCCC(F)C1", "bond_dissociation_enthalpy_kcal_per_mol": 98.9}
{"bond": "C-H", "radicals_formed": "NC(=O)C1CCC[C](F)C1 + [H]", "bond_dissociation_enthalpy_kcal_per_mol": 99.0}
{"bond": "C-H", "radicals_formed": "NC(=O)C1C[CH]CC(F)C1 + [H]", "bond_dissociation_enthalpy_kcal_per_mol": 99.4}
{"bond": "C-H", "radicals_formed": "NC(=O)C1[CH]CCC(F)C1 + [H]", "bond_dissociation_enthalpy_kcal_per_mol": 99.9}
{"bond": "C-H", "radicals_formed": "NC(=O)C1CC[CH]C(F)C1 + [H]", "bond_dissociation_enthalpy_kcal_per_mol": 100.3}
{"bond": "C-H", "radicals_formed": "NC(=O)C1[CH]C(F)CCC1 + [H]", "bond_dissociation_enthalpy_kcal_per_mol": 101.3}
{"bond": "N-H", "radicals_formed": "[NH]C(=O)C1CCCC(F)C1 + [H]", "bond_dissociation_enthalpy_kcal_per_mol": 112.1}
{"bond": "C-F", "radicals_formed": "NC(=O)C1C[CH]CCC1 + [F]", "bond_dissociation_enthalpy_kcal_per_mol": 115.7}

NC(=O)C1CCCC(N)C1:

{"bond": "C-C", "radicals_formed": "N[C]=O + NC1C[CH]CCC1", "bond_dissociation_enthalpy_kcal_per_mol": 86.0}
{"bond": "C-N", "radicals_formed": "NC(=O)C1C[CH]CCC1 + [NH2]", "bond_dissociation_enthalpy_kcal_per_mol": 86.4}
{"bond": "C-H", "radicals_formed": "N[C]1CCCC(C(N)=O)C1 + [H]", "bond_dissociation_enthalpy_kcal_per_mol": 91.1}
{"bond": "C-H", "radicals_formed": "NC(=O)[C]1CCCC(N)C1 + [H]", "bond_dissociation_enthalpy_kcal_per_mol": 92.0}
{"bond": "C-N", "radicals_formed": "[NH2] + NC1CCCC([C]=O)C1", "bond_dissociation_enthalpy_kcal_per_mol": 98.1}
{"bond": "C-H", "radicals_formed": "NC(=O)C1[CH]CCC(N)C1 + [H]", "bond_dissociation_enthalpy_kcal_per_mol": 98.7}
{"bond": "C-H", "radicals_formed": "NC(=O)C1C[CH]CC(N)C1 + [H]", "bond_dissociation_enthalpy_kcal_per_mol": 98.8}
{"bond": "C-H", "radicals_formed": "NC(=O)C1CC[CH]C(N)C1 + [H]", "bond_dissociation_enthalpy_kcal_per_mol": 99.9}
{"bond": "C-H", "radicals_formed": "NC(=O)C1[CH]C(N)CCC1 + [H]", "bond_dissociation_enthalpy_kcal_per_mol": 100.4}
{"bond": "N-H", "radicals_formed": "[NH]C1CCCC(C(N)=O)C1 + [H]", "bond_dissociation_enthalpy_kcal_per_mol": 100.8}
{"bond": "N-H", "radicals_formed": "[NH]C(=O)C1CCCC(N)C1 + [H]", "bond_dissociation_enthalpy_kcal_per_mol": 111.7}

NC(=O)C1CCCC(O)C1:

{"bond": "C-C", "radicals_formed": "N[C]=O + OC1C[CH]CCC1", "bond_dissociation_enthalpy_kcal_per_mol": 87.0}
{"bond": "C-H", "radicals_formed": "NC(=O)[C]1CCCC(O)C1 + [H]", "bond_dissociation_enthalpy_kcal_per_mol": 91.6}
{"bond": "C-H", "radicals_formed": "NC(=O)C1CCC[C](O)C1 + [H]", "bond_dissociation_enthalpy_kcal_per_mol": 95.1}
{"bond": "C-O", "radicals_formed": "NC(=O)C1C[CH]CCC1 + [OH]", "bond_dissociation_enthalpy_kcal_per_mol": 96.7}
{"bond": "C-H", "radicals_formed": "NC(=O)C1[CH]C(O)CCC1 + [H]", "bond_dissociation_enthalpy_kcal_per_mol": 99.0}
{"bond": "C-N", "radicals_formed": "[NH2] + O=[C]C1CCCC(O)C1", "bond_dissociation_enthalpy_kcal_per_mol": 99.3}
{"bond": "C-H", "radicals_formed": "NC(=O)C1C[CH]CC(O)C1 + [H]", "bond_dissociation_enthalpy_kcal_per_mol": 99.4}
{"bond": "C-H", "radicals_formed": "NC(=O)C1CC[CH]C(O)C1 + [H]", "bond_dissociation_enthalpy_kcal_per_mol": 100.0}
{"bond": "C-H", "radicals_formed": "NC(=O)C1[CH]CCC(O)C1 + [H]", "bond_dissociation_enthalpy_kcal_per_mol": 100.4}
{"bond": "O-H", "radicals_formed": "NC(=O)C1CCCC([O])C1 + [H]", "bond_dissociation_enthalpy_kcal_per_mol": 106.6}
{"bond": "N-H", "radicals_formed": "[NH]C(=O)C1CCCC(O)C1 + [H]", "bond_dissociation_enthalpy_kcal_per_mol": 112.9}